**Geometry, calculated (isolated molecules, Å, at the energy minimum)**

O[C@@H]1N[C@H]1C1CCC1, C6H11NO:

19
O[C@@H]1N[C@H]1C1CCC1
O 1.140 -1.402 2.950
H 1.786 -1.709 -0.163
H -2.424 0.325 0.171
C 0.796 -1.420 1.608
H -1.941 0.590 -2.278
H 2.046 -1.085 2.990
H 0.107 -2.226 1.390
C -1.365 1.241 -1.622
H -0.547 -1.078 -0.681
H -1.278 1.631 0.528
C 0.722 -0.199 0.784
H 0.546 0.317 -2.435
C -0.250 -0.081 -0.342
C 0.114 0.801 -1.562
N 1.867 -1.143 0.674
H -1.580 2.277 -1.871
H 0.759 1.624 -1.254
C -1.502 0.805 -0.148
H 1.003 0.733 1.263

Rotational constants (GHz): 5.623, 1.079, 0.967

CC(=O)Oc1ccc([SiH3])cc1, C8H10O2Si:

21
CC(=O)Oc1ccc([SiH3])cc1
H -3.157 2.086 2.998
C 0.875 0.309 0.997
Si -2.498 2.600 1.780
H 2.905 -2.602 -3.073
H 0.359 1.940 2.273
H 3.461 -2.594 -1.379
H -2.755 0.494 -0.303
H -3.539 2.919 0.784
H -1.753 3.823 2.138
C -0.001 1.257 1.514
O 1.303 -1.543 -0.425
C -0.879 -0.507 -0.451
C 1.663 -1.517 -1.741
H 2.093 -3.595 -1.837
C -1.324 1.343 1.066
H -1.204 -1.191 -1.220
O 1.276 -0.694 -2.520
H 1.897 0.239 1.340
C 2.596 -2.651 -2.035
C 0.423 -0.562 0.021
C -1.741 0.447 0.074

Rotational constants (GHz): 3.393, 0.420, 0.398